Heats of reaction (calculated, gas phase, 298.15 K, ±0.8 kcal/mol):

| reaction | type | heat of reaction (kcal/mol) |
| --- | --- | --- |
| COC(=O)c1ccc(OS(=O)(=O)O)o1 + O[N+](=O)[O-] → COC(=O)c1cc([N+](=O)[O-])c(OS(=O)(=O)O)o1 + O | nitration of the aromatic ring with nitric acid | -25.5 |
| COC(=O)c1ccc(OS(=O)(=O)O)o1 + ClCl → COC(=O)c1oc(OS(=O)(=O)O)cc1Cl + Cl | chlorination of the aromatic ring | -24.1 |
| COC(=O)c1ccc(OS(=O)(=O)O)o1 + O → CO + O=C(O)c1ccc(OS(=O)(=O)O)o1 | hydrolysis of the C(=O)-O bond | 5.8 |
| COC(=O)c1ccc(OS(=O)(=O)O)o1 + ClCl → O=C(OCCl)c1ccc(OS(=O)(=O)O)o1 + Cl | chlorination of a saturated carbon | -27.0 |
| COC(=O)c1ccc(S(C)=O)o1 + O[N+](=O)[O-] → COC(=O)c1cc([N+](=O)[O-])c(S(C)=O)o1 + O | nitration of the aromatic ring with nitric acid | -22.9 |
| COC(=O)c1ccc(S(C)=O)o1 + ClCl → COC(=O)c1ccc(S(=O)CCl)o1 + Cl | chlorination of a saturated carbon | -23.8 |
| COC(=O)c1ccc(S(C)=O)o1 + ClCl → CS(=O)c1ccc(C(=O)OCCl)o1 + Cl | chlorination of a saturated carbon | -27.7 |
| COC(=O)c1ccc(S(C)=O)o1 + O[N+](=O)[O-] → COC(=O)c1oc(S(C)=O)cc1[N+](=O)[O-] + O | nitration of the aromatic ring with nitric acid | -19.2 |
| COC(=O)c1ccc(S)o1 + ClCl → COC(=O)c1cc(Cl)c(S)o1 + Cl | chlorination of the aromatic ring | -25.8 |
| COC(=O)c1ccc(S)o1 + ClCl → O=C(OCCl)c1ccc(S)o1 + Cl | chlorination of a saturated carbon | -28.1 |
| COC(=O)c1ccc(S)o1 + O → CO + O=C(O)c1ccc(S)o1 | hydrolysis of the C(=O)-O bond | 4.9 |
| COC(=O)c1ccc(S)o1 + O[N+](=O)[O-] → COC(=O)c1oc(S)cc1[N+](=O)[O-] + O | nitration of the aromatic ring with nitric acid | -20.2 |
| COC(=O)c1ccc(SC)o1 + ClCl → COC(=O)c1oc(SC)cc1Cl + Cl | chlorination of the aromatic ring | -24.2 |
| COC(=O)c1ccc(SC)o1 + C → COC=O + CSc1ccc(C)o1 | exchange of groups with methane | 7.3 |
| COC(=O)c1ccc(SC)o1 + OO → COC(=O)c1ccc(S(C)=O)o1 + O | oxidation of the sulfur atom with hydrogen peroxide | -46.9 |
| COC(=O)c1ccc(SC)o1 + ClCl → CSc1ccc(C(=O)OCCl)o1 + Cl | chlorination of a saturated carbon | -28.0 |